# Bond lengths and angles (computed, isolated molecules, atoms numbered as in the SMILES, hydrogens last)

## N[C@](O)(Cc1ccc(F)cc1)[N+](=O)[O-]

bond,length (Å)
N1-C2,1.408
C2-O3,1.372
C2-C4,1.531
C4-C5,1.502
C5:C6,1.395
C6:C7,1.390
C7:C8,1.383
C8-F9,1.342
C8:C10,1.382
C10:C11,1.390
C2-N12,1.586
N12=O13,1.221
N12-O14,1.217
C11:C5,1.395

angle,value (degrees)
N1-C2-O3,109.1
N1-C2-C4,111.1
N1-C2-N12,111.0
O3-C2-C4,114.4
O3-C2-N12,106.2
C4-C2-N12,104.8
C2-C4-C5,113.6
C4-C5-C6,120.4
C4-C5-C11,120.7
C6-C5-C11,118.8
C5-C6-C7,121.0
C6-C7-C8,118.4
C7-C8-F9,118.8
C7-C8-C10,122.3

## N[C@](O)(Cc1ccc([N+](=O)[O-])cc1)[C@@H]1CO1

bond,length (Å)
N1-C2,1.432
C2-O3,1.422
C2-C4,1.538
C4-C5,1.501
C5:C6,1.397
C6:C7,1.387
C7:C8,1.387
C8-N9,1.468
N9=O10,1.222
N9-O11,1.222
C8:C12,1.385
C12:C13,1.389
C2-C14,1.517
C14-C15,1.459
C15-O16,1.440
C13:C5,1.396
O16-C14,1.429

angle,value (degrees)
N1-C2-O3,110.9
N1-C2-C4,110.0
N1-C2-C14,108.1
O3-C2-C4,110.0
O3-C2-C14,109.2
C4-C2-C14,108.6
C2-C4-C5,113.1
C4-C5-C6,120.9
C4-C5-C13,120.2
C6-C5-C13,118.9
C5-C6-C7,120.9
C6-C7-C8,118.5
C7-C8-N9,118.9
C7-C8-C12,122.2

## N[C@](O)(Cc1ccccc1)C[N+](=O)[O-]

bond,length (Å)
N1-C2,1.446
C2-O3,1.417
C2-C4,1.532
C4-C5,1.505
C5:C6,1.395
C6:C7,1.391
C7:C8,1.389
C8:C9,1.392
C9:C10,1.389
C2-C11,1.529
C11-N12,1.494
N12=O13,1.214
N12-O14,1.231
C10:C5,1.396

angle,value (degrees)
N1-C2-O3,114.2
N1-C2-C4,108.0
N1-C2-C11,108.6
O3-C2-C4,106.2
O3-C2-C11,110.8
C4-C2-C11,108.8
C2-C4-C5,114.8
C4-C5-C6,120.1
C4-C5-C10,121.2
C6-C5-C10,118.7
C5-C6-C7,120.9
C6-C7-C8,119.9
C7-C8-C9,119.6
C8-C9-C10,120.3

## N[C@](O)(Cc1ccccc1)Cc1ccncc1

bond,length (Å)
N1-C2,1.445
C2-O3,1.428
C2-C4,1.531
C4-C5,1.504
C5:C6,1.396
C6:C7,1.390
C7:C8,1.392
C8:C9,1.389
C9:C10,1.391
C2-C11,1.537
C11-C12,1.500
C12:C13,1.395
C13:C14,1.391
C14:N15,1.335
N15:C16,1.336
C16:C17,1.389
C10:C5,1.395
C17:C12,1.394

angle,value (degrees)
N1-C2-O3,113.0
N1-C2-C4,107.7
N1-C2-C11,109.3
O3-C2-C4,105.6
O3-C2-C11,110.3
C4-C2-C11,111.0
C2-C4-C5,115.2
C4-C5-C6,121.3
C4-C5-C10,120.1
C6-C5-C10,118.6
C5-C6-C7,120.6
C6-C7-C8,120.3
C7-C8-C9,119.6
C8-C9-C10,119.9